# Enthalpies of isomers of C16H22BrFN2O2, calculated (isolated molecules, 298.15 K, machine-learned potential, ±0.3 kcal/mol)

isomer,enthalpy above the lowest of these (kcal/mol)
CN[C@H]1[C@H](F)CCC[C@@]1(NC(C)=O)[C@@H](O)c1ccc(Br)cc1,4.2
CN[C@H]1[C@H](F)CCC[C@@]1(NC(C)=O)[C@H](O)c1ccc(Br)cc1,0.6
CN[C@H]1[C@H](F)CCC[C@]1(NC(C)=O)[C@@H](O)c1ccc(Br)cc1,0.2
CN[C@H]1[C@@H](F)CCC[C@]1(NC(C)=O)[C@H](O)c1ccc(Br)cc1,0.0